Bond dissociation enthalpies (calculated, gas phase, 298.15 K, ±2 kJ/mol)

COC1CCCC(OC)N1:

{"bond": "C-H", "radicals_formed": "COC1[CH]CCC(OC)N1 + [H] (hydrogen atom)", "bond_dissociation_enthalpy_kj_per_mol": 419.2}
{"bond": "C-H", "radicals_formed": "COC1C[CH]CC(OC)N1 + [H] (hydrogen atom)", "bond_dissociation_enthalpy_kj_per_mol": 409.4}
{"bond": "C-H", "radicals_formed": "[CH2]OC1CCCC(OC)N1 + [H] (hydrogen atom)", "bond_dissociation_enthalpy_kj_per_mol": 402.3}
{"bond": "N-H", "radicals_formed": "COC1CCCC(OC)[N]1 + [H] (hydrogen atom)", "bond_dissociation_enthalpy_kj_per_mol": 394.6}
{"bond": "C-H", "radicals_formed": "CO[C]1CCCC(OC)N1 + [H] (hydrogen atom)", "bond_dissociation_enthalpy_kj_per_mol": 392.9}
{"bond": "C-O", "radicals_formed": "C[O] (methoxy radical) + COC1CCC[CH]N1", "bond_dissociation_enthalpy_kj_per_mol": 352.9}
{"bond": "C-O", "radicals_formed": "[CH3] (methyl radical) + COC1CCCC([O])N1", "bond_dissociation_enthalpy_kj_per_mol": 344.2}

C#CCC1CC1C=Cc1ccc([N+](=O)[O-])cc1:

{"bond": "C-H", "radicals_formed": "[C]#CCC1CC1C=Cc1ccc([N+](=O)[O-])cc1 + [H] (hydrogen atom)", "bond_dissociation_enthalpy_kj_per_mol": 558.9}
{"bond": "C-C", "radicals_formed": "[C]#C + [CH2]C1CC1C=Cc1ccc([N+](=O)[O-])cc1", "bond_dissociation_enthalpy_kj_per_mol": 513.1}
{"bond": "C-C", "radicals_formed": "[CH]=CC1CC1CC#C + O=[N+]([O-])c1cc[c]cc1", "bond_dissociation_enthalpy_kj_per_mol": 502.4}
{"bond": "C-H", "radicals_formed": "C#CCC1CC1C=Cc1c[c]c([N+](=O)[O-])cc1 + [H] (hydrogen atom)", "bond_dissociation_enthalpy_kj_per_mol": 486.7}
{"bond": "C-H", "radicals_formed": "C#CCC1CC1C=Cc1[c]cc([N+](=O)[O-])cc1 + [H] (hydrogen atom)", "bond_dissociation_enthalpy_kj_per_mol": 477.1}
{"bond": "C-C", "radicals_formed": "C#CCC1[CH]C1 + [CH]=Cc1ccc([N+](=O)[O-])cc1", "bond_dissociation_enthalpy_kj_per_mol": 468.7}
{"bond": "C-H", "radicals_formed": "C#CCC1[CH]C1C=Cc1ccc([N+](=O)[O-])cc1 + [H] (hydrogen atom)", "bond_dissociation_enthalpy_kj_per_mol": 457.4}
{"bond": "C-H", "radicals_formed": "C#CCC1CC1[C]=Cc1ccc([N+](=O)[O-])cc1 + [H] (hydrogen atom)", "bond_dissociation_enthalpy_kj_per_mol": 449.3}
{"bond": "C-H", "radicals_formed": "C#CC[C]1CC1C=Cc1ccc([N+](=O)[O-])cc1 + [H] (hydrogen atom)", "bond_dissociation_enthalpy_kj_per_mol": 448.0}
{"bond": "C-H", "radicals_formed": "C#CCC1CC1C=[C]c1ccc([N+](=O)[O-])cc1 + [H] (hydrogen atom)", "bond_dissociation_enthalpy_kj_per_mol": 434.6}
{"bond": "C-H", "radicals_formed": "C#CCC1C[C]1C=Cc1ccc([N+](=O)[O-])cc1 + [H] (hydrogen atom)", "bond_dissociation_enthalpy_kj_per_mol": 378.3}
{"bond": "C-C", "radicals_formed": "C#C[CH2] + O=[N+]([O-])c1ccc(C=CC2[CH]C2)cc1", "bond_dissociation_enthalpy_kj_per_mol": 367.9}
{"bond": "C-H", "radicals_formed": "C#C[CH]C1CC1C=Cc1ccc([N+](=O)[O-])cc1 + [H] (hydrogen atom)", "bond_dissociation_enthalpy_kj_per_mol": 358.8}
{"bond": "C-N", "radicals_formed": "C#CCC1CC1C=Cc1cc[c]cc1 + O=[N+][O-]", "bond_dissociation_enthalpy_kj_per_mol": 315.9}

CC#CCC(O)(O)C(C)C:

{"bond": "C-C", "radicals_formed": "[C]#CC + [CH2]C(O)(O)C(C)C", "bond_dissociation_enthalpy_kj_per_mol": 527.7}
{"bond": "C-C", "radicals_formed": "[CH3] (methyl radical) + [C]#CCC(O)(O)C(C)C", "bond_dissociation_enthalpy_kj_per_mol": 524.7}
{"bond": "O-H", "radicals_formed": "CC#CCC([O])(O)C(C)C + [H] (hydrogen atom)", "bond_dissociation_enthalpy_kj_per_mol": 446.8}
{"bond": "C-H", "radicals_formed": "[CH2]C(C)C(O)(O)CC#CC + [H] (hydrogen atom)", "bond_dissociation_enthalpy_kj_per_mol": 424.1}
{"bond": "C-O", "radicals_formed": "CC#CC[C](O)C(C)C + [OH] (hydroxyl radical)", "bond_dissociation_enthalpy_kj_per_mol": 418.5}
{"bond": "C-H", "radicals_formed": "CC#CCC(O)(O)[C](C)C + [H] (hydrogen atom)", "bond_dissociation_enthalpy_kj_per_mol": 407.2}
{"bond": "C-H", "radicals_formed": "[CH2]C#CCC(O)(O)C(C)C + [H] (hydrogen atom)", "bond_dissociation_enthalpy_kj_per_mol": 381.1}
{"bond": "C-H", "radicals_formed": "CC#C[CH]C(O)(O)C(C)C + [H] (hydrogen atom)", "bond_dissociation_enthalpy_kj_per_mol": 378.7}
{"bond": "C-C", "radicals_formed": "CC#CCC(O)(O)[CH]C + [CH3] (methyl radical)", "bond_dissociation_enthalpy_kj_per_mol": 371.8}
{"bond": "C-C", "radicals_formed": "CC#CC[C](O)O + C[CH]C (isopropyl radical)", "bond_dissociation_enthalpy_kj_per_mol": 361.1}
{"bond": "C-C", "radicals_formed": "[CH2]C#CC + CC(C)[C](O)O", "bond_dissociation_enthalpy_kj_per_mol": 323.8}